Bond lengths and angles, computed (isolated molecules, atoms numbered as in the SMILES, hydrogens last)

C=C[C@@H](N/C=C/[C@H]1CO1)c1ccc(F)cc1:

{"bond": "C1=C2", "length_angstrom": 1.331}
{"bond": "C2-C3", "length_angstrom": 1.508}
{"bond": "C3-N4", "length_angstrom": 1.448}
{"bond": "N4-C5", "length_angstrom": 1.379}
{"bond": "C5=C6", "length_angstrom": 1.341}
{"bond": "C6-C7", "length_angstrom": 1.468}
{"bond": "C7-C8", "length_angstrom": 1.463}
{"bond": "C8-O9", "length_angstrom": 1.429}
{"bond": "C3-C10", "length_angstrom": 1.517}
{"bond": "C10:C11", "length_angstrom": 1.393}
{"bond": "C11:C12", "length_angstrom": 1.390}
{"bond": "C12:C13", "length_angstrom": 1.383}
{"bond": "C13-F14", "length_angstrom": 1.343}
{"bond": "C13:C15", "length_angstrom": 1.383}
{"bond": "C15:C16", "length_angstrom": 1.391}
{"bond": "O9-C7", "length_angstrom": 1.443}
{"bond": "C16:C10", "length_angstrom": 1.391}

{"angle": "C1-C2-C3", "value_degrees": 125.6}
{"angle": "C2-C3-N4", "value_degrees": 107.5}
{"angle": "C2-C3-C10", "value_degrees": 113.0}
{"angle": "N4-C3-C10", "value_degrees": 114.8}
{"angle": "C3-N4-C5", "value_degrees": 121.4}
{"angle": "N4-C5-C6", "value_degrees": 126.8}
{"angle": "C5-C6-C7", "value_degrees": 121.0}
{"angle": "C6-C7-C8", "value_degrees": 122.0}
{"angle": "C6-C7-O9", "value_degrees": 116.8}
{"angle": "C8-C7-O9", "value_degrees": 58.9}
{"angle": "C7-C8-O9", "value_degrees": 59.8}
{"angle": "C8-O9-C7", "value_degrees": 61.3}
{"angle": "C3-C10-C11", "value_degrees": 119.6}
{"angle": "C3-C10-C16", "value_degrees": 121.5}

C=C[C@@H](N/C=C\[C@@H]1CO1)c1ccc(F)cc1:

{"bond": "C1=C2", "length_angstrom": 1.331}
{"bond": "C2-C3", "length_angstrom": 1.508}
{"bond": "C3-N4", "length_angstrom": 1.456}
{"bond": "N4-C5", "length_angstrom": 1.383}
{"bond": "C5=C6", "length_angstrom": 1.342}
{"bond": "C6-C7", "length_angstrom": 1.479}
{"bond": "C7-C8", "length_angstrom": 1.468}
{"bond": "C8-O9", "length_angstrom": 1.431}
{"bond": "C3-C10", "length_angstrom": 1.516}
{"bond": "C10:C11", "length_angstrom": 1.393}
{"bond": "C11:C12", "length_angstrom": 1.391}
{"bond": "C12:C13", "length_angstrom": 1.382}
{"bond": "C13-F14", "length_angstrom": 1.344}
{"bond": "C13:C15", "length_angstrom": 1.383}
{"bond": "C15:C16", "length_angstrom": 1.390}
{"bond": "O9-C7", "length_angstrom": 1.438}
{"bond": "C16:C10", "length_angstrom": 1.393}

{"angle": "C1-C2-C3", "value_degrees": 125.6}
{"angle": "C2-C3-N4", "value_degrees": 107.7}
{"angle": "C2-C3-C10", "value_degrees": 113.1}
{"angle": "N4-C3-C10", "value_degrees": 114.3}
{"angle": "C3-N4-C5", "value_degrees": 117.3}
{"angle": "N4-C5-C6", "value_degrees": 127.1}
{"angle": "C5-C6-C7", "value_degrees": 125.3}
{"angle": "C6-C7-C8", "value_degrees": 121.3}
{"angle": "C6-C7-O9", "value_degrees": 117.2}
{"angle": "C8-C7-O9", "value_degrees": 59.0}
{"angle": "C7-C8-O9", "value_degrees": 59.5}
{"angle": "C8-O9-C7", "value_degrees": 61.5}
{"angle": "C3-C10-C11", "value_degrees": 121.3}
{"angle": "C3-C10-C16", "value_degrees": 119.8}

C=C[C@@H](N/C=C\[C@H]1CO1)c1ccc(F)cc1:

{"bond": "C1=C2", "length_angstrom": 1.331}
{"bond": "C2-C3", "length_angstrom": 1.504}
{"bond": "C3-N4", "length_angstrom": 1.460}
{"bond": "N4-C5", "length_angstrom": 1.385}
{"bond": "C5=C6", "length_angstrom": 1.344}
{"bond": "C6-C7", "length_angstrom": 1.477}
{"bond": "C7-C8", "length_angstrom": 1.468}
{"bond": "C8-O9", "length_angstrom": 1.433}
{"bond": "C3-C10", "length_angstrom": 1.513}
{"bond": "C10:C11", "length_angstrom": 1.392}
{"bond": "C11:C12", "length_angstrom": 1.390}
{"bond": "C12:C13", "length_angstrom": 1.382}
{"bond": "C13-F14", "length_angstrom": 1.344}
{"bond": "C13:C15", "length_angstrom": 1.383}
{"bond": "C15:C16", "length_angstrom": 1.390}
{"bond": "O9-C7", "length_angstrom": 1.443}
{"bond": "C16:C10", "length_angstrom": 1.395}

{"angle": "C1-C2-C3", "value_degrees": 123.7}
{"angle": "C2-C3-N4", "value_degrees": 110.3}
{"angle": "C2-C3-C10", "value_degrees": 110.0}
{"angle": "N4-C3-C10", "value_degrees": 109.3}
{"angle": "C3-N4-C5", "value_degrees": 117.6}
{"angle": "N4-C5-C6", "value_degrees": 126.6}
{"angle": "C5-C6-C7", "value_degrees": 126.4}
{"angle": "C6-C7-C8", "value_degrees": 123.0}
{"angle": "C6-C7-O9", "value_degrees": 118.2}
{"angle": "C8-C7-O9", "value_degrees": 59.0}
{"angle": "C7-C8-O9", "value_degrees": 59.6}
{"angle": "C8-O9-C7", "value_degrees": 61.4}
{"angle": "C3-C10-C11", "value_degrees": 120.0}
{"angle": "C3-C10-C16", "value_degrees": 120.9}

C=C[C@@H](N/C=C/C=O)C(C)=O:

{"bond": "C1=C2", "length_angstrom": 1.330}
{"bond": "C2-C3", "length_angstrom": 1.509}
{"bond": "C3-N4", "length_angstrom": 1.436}
{"bond": "N4-C5", "length_angstrom": 1.351}
{"bond": "C5=C6", "length_angstrom": 1.354}
{"bond": "C6-C7", "length_angstrom": 1.446}
{"bond": "C7=O8", "length_angstrom": 1.216}
{"bond": "C3-C9", "length_angstrom": 1.532}
{"bond": "C9-C10", "length_angstrom": 1.500}
{"bond": "C9=O11", "length_angstrom": 1.210}

{"angle": "C1-C2-C3", "value_degrees": 123.8}
{"angle": "C2-C3-N4", "value_degrees": 112.2}
{"angle": "C2-C3-C9", "value_degrees": 109.7}
{"angle": "N4-C3-C9", "value_degrees": 107.9}
{"angle": "C3-N4-C5", "value_degrees": 123.3}
{"angle": "N4-C5-C6", "value_degrees": 127.2}
{"angle": "C5-C6-C7", "value_degrees": 118.6}
{"angle": "C6-C7-O8", "value_degrees": 125.2}
{"angle": "C3-C9-C10", "value_degrees": 116.8}
{"angle": "C3-C9-O11", "value_degrees": 120.3}
{"angle": "C10-C9-O11", "value_degrees": 123.0}